# Interaction energies of CSNC(N)=S and water, O, S···H (computed, isolated molecules, molecules kept rigid in the shapes that they have in contact, zero with the same shapes far apart, ±0.4 kJ/mol)

{"distance_angstrom": 1.96, "energy_kj_per_mol": -23.1}
{"distance_angstrom": 2.16, "energy_kj_per_mol": -39.6}
{"distance_angstrom": 2.36, "energy_kj_per_mol": -43.5}
{"distance_angstrom": 2.56, "energy_kj_per_mol": -41.2}
{"distance_angstrom": 2.76, "energy_kj_per_mol": -36.3}
{"distance_angstrom": 3.06, "energy_kj_per_mol": -27.9}
{"distance_angstrom": 3.36, "energy_kj_per_mol": -20.6}
{"distance_angstrom": 3.86, "energy_kj_per_mol": -12.2}
{"distance_angstrom": 4.36, "energy_kj_per_mol": -7.4}
{"distance_angstrom": 5.36, "energy_kj_per_mol": -3.2}
{"distance_angstrom": 6.36, "energy_kj_per_mol": -1.6}
{"distance_angstrom": 8.36, "energy_kj_per_mol": -0.6}